Electron affinities of radicals (computed, gas phase, 298.15 K, from a machine-learned potential, ±2 kJ/mol):

radical,anion,electron affinity (kJ/mol)
C[Si](C)(C)[CH]C(=O)C=C(O)CF,C[Si](C)(C)[CH-]C(=O)C=C(O)CF,260
C[Si](C)(C)CC(=O)C=C([O])CF,C[Si](C)(C)CC(=O)C=C([O-])CF,301
C[Si](C)(C)[CH]C(=O)C=C(O)[SiH3],C[Si](C)(C)[CH-]C(=O)C=C(O)[SiH3],267
C[Si](C)(C)CC(=O)C=C([O])[SiH3],C[Si](C)(C)CC(=O)C=C([O-])[SiH3],307
C[Si](C)(C)[CH]C(=O)C=CO,C[Si](C)(C)[CH-]C(=O)C=CO,250
C[Si](C)(C)CC(=O)C=C[O],C[Si](C)(C)CC(=O)C=C[O-],283
Cc1ccc(C([O])=CC(=O)CC(F)F)cc1,Cc1ccc(C([O-])=CC(=O)CC(F)F)cc1,320
Cc1ccc(C(O)=CC(=O)[CH]C(F)F)cc1,Cc1ccc(C(O)=CC(=O)[CH-]C(F)F)cc1,289
Cc1ccc(CC(=O)C=C([NH])O)cc1,Cc1ccc(CC(=O)C=C([NH-])O)cc1,279
Cc1ccc(CC(=O)C=C(N)[O])cc1,Cc1ccc(CC(=O)C=C(N)[O-])cc1,280
Cc1ccc([CH]C(=O)C=C(O)C2CO2)cc1,Cc1ccc([CH-]C(=O)C=C(O)C2CO2)cc1,232
Cc1ccc(CC(=O)C=C([O])C2CO2)cc1,Cc1ccc(CC(=O)C=C([O-])C2CO2)cc1,315